**Computed reaction thermochemistry (gas phase, 298.15 K, ±0.9 kcal/mol)**

reaction,heat of reaction (kcal/mol)
CC(C)(C)C (neopentane) + COC(=O)COP(=O)(OC)OC -> COP(=O)(OC)OCC(=O)OCC(C)(C)C + C (methane),-5.1
CC(C)C (isobutane) + CCOC(=O)COP(=O)(OC)OC -> COP(=O)(OC)OCC(=O)OCC(C)(C)C + C (methane),-5.4
CCC(C)CC(=O)OCc1ccc(OC)cc1 -> COc1ccc(COC(=O)CC2CCC2)cc1 + [H][H] (hydrogen),35.0
COc1ccc(COC(=O)CC2(Cl)CCC2)cc1 + Cl (hydrogen chloride) -> COc1ccc(COC(=O)CC2CCC2)cc1 + ClCl (chlorine),31.7
COc1ccc(COC(=O)CCC#N)c([N+](=O)[O-])c1 + O (water) -> COc1ccc(COC(=O)CCC#N)cc1 + O[N+](=O)[O-] (nitric acid),27.9
COc1ccc(COC(=O)CCC#N)cc1[N+](=O)[O-] + O (water) -> COc1ccc(COC(=O)CCC#N)cc1 + O[N+](=O)[O-] (nitric acid),24.4